Proton affinities (calculated, isolated molecules, 298.15 K, from a machine-learned potential, ±0.6 kcal/mol)

**COc1ccc(SC)cc1SC**

ion formed: atom | proton affinity (kcal/mol)
COc1ccc(SC)cc1[SH+]C: S | 210.0
COc1ccc([SH+]C)cc1SC: S | 206.5
C[OH+]c1ccc(SC)cc1SC: O | 200.6

**COc1ccc([N+](=O)[O-])c(N(C)C)c1**

COc1ccc([N+](=O)[O-])c([NH+](C)C)c1: N | 229.3
C[OH+]c1ccc([N+](=O)[O-])c(N(C)C)c1: O | 184.2

**CS(=O)(=O)c1cc(Cl)ccc1C=O**

CS(=O)(=O)c1cc(Cl)ccc1C=[OH+]: O | 203.5